## Vibrations (calculated, gas phase, harmonic)

### Cc1ccc(CNC(=O)CF)cc1, C10H12FNO

Harmonic vibrations (cm^-1): 19, 24, 36, 56, 112, 122, 182, 232, 247, 322, 369, 398, 414, 472, 491, 512, 565, 620, 649, 662, 726, 765, 828, 854, 858, 864, 963, 996, 1001, 1032, 1040, 1043, 1066, 1078, 1100, 1132, 1204, 1233, 1247, 1259, 1264, 1306, 1333, 1355, 1387, 1396, 1418, 1447, 1484, 1491, 1494, 1504, 1555, 1577, 1626, 1666, 1748, 3040, 3071, 3089, 3106, 3127, 3130, 3150, 3163, 3170, 3182, 3189, 3641
Zero-point energy: 537.7 kJ/mol
Entropy at 298.15 K (vibrations below 60 cm^-1 counted as 60): 475.4 J/(mol K)
Rotational constants (GHz): 1.660, 0.359, 0.353

### CC(=O)N[C@@H]1CC[C@@H]2CNC[C@@]2(C=O)C1, C11H18N2O2

Harmonic vibrations (cm^-1): 44, 60, 80, 91, 105, 145, 181, 210, 221, 233, 256, 288, 322, 368, 411, 446, 476, 489, 497, 564, 576, 596, 626, 672, 706, 753, 790, 849, 860, 874, 941, 943, 956, 966, 981, 1012, 1016, 1061, 1062, 1065, 1095, 1108, 1124, 1130, 1144, 1170, 1186, 1201, 1210, 1254, 1266, 1296, 1309, 1321, 1336, 1340, 1366, 1372, 1385, 1391, 1402, 1414, 1418, 1438, 1442, 1477, 1482, 1494, 1496, 1503, 1529, 1539, 1558, 1730, 1759, 2985, 2988, 2998, 3020, 3024, 3030, 3036, 3056, 3065, 3066, 3077, 3080, 3089, 3111, 3141, 3145, 3589, 3590
Zero-point energy: 757.0 kJ/mol
Entropy at 298.15 K (vibrations below 60 cm^-1 counted as 60): 498.8 J/(mol K)
Rotational constants (GHz): 1.286, 0.386, 0.348

### CC(=O)N[C@@H]1CC[C@@H]2CNC[C@]2(C=O)C1, C11H18N2O2

Harmonic vibrations (cm^-1): 47, 49, 60, 64, 77, 87, 155, 178, 188, 244, 281, 303, 319, 354, 375, 380, 414, 455, 488, 528, 569, 604, 623, 660, 695, 746, 818, 842, 889, 902, 938, 949, 951, 982, 990, 1000, 1021, 1049, 1057, 1060, 1086, 1114, 1128, 1151, 1159, 1177, 1190, 1204, 1238, 1251, 1277, 1288, 1311, 1315, 1327, 1342, 1362, 1365, 1385, 1396, 1403, 1412, 1418, 1426, 1443, 1477, 1491, 1496, 1497, 1506, 1524, 1537, 1545, 1741, 1770, 2919, 2975, 3010, 3022, 3032, 3036, 3042, 3048, 3055, 3069, 3072, 3075, 3084, 3092, 3131, 3162, 3575, 3644
Zero-point energy: 754.8 kJ/mol
Entropy at 298.15 K (vibrations below 60 cm^-1 counted as 60): 517.6 J/(mol K)
Rotational constants (GHz): 0.994, 0.383, 0.362

### O=C1OCC[C@@H]1S, C4H6O2S

Harmonic vibrations (cm^-1): 105, 188, 206, 263, 303, 487, 626, 673, 686, 779, 856, 900, 912, 960, 1034, 1084, 1104, 1196, 1219, 1246, 1261, 1295, 1351, 1409, 1497, 1530, 1844, 2701, 3072, 3078, 3128, 3135, 3150
Zero-point energy: 258.9 kJ/mol
Entropy at 298.15 K (vibrations below 60 cm^-1 counted as 60): 342.1 J/(mol K)
Rotational constants (GHz): 3.017, 2.226, 1.538